## Tautomers, computed (gas phase, 298.15 K, ±0.6 kcal/mol)

| tautomer A | tautomer B | ΔH (A to B) (kcal/mol) | ΔG (A to B) (kcal/mol) |
| --- | --- | --- | --- |
| CC(=O)OCOC(O)C(N)=C1CC1 | CC(=O)OCOC(=O)C(N)C1CC1 | -28.1 | -28.0 |
| CC(=O)OCOC(O)=C(N)C1CC1 | CC(=O)OCOC(=O)C(N)C1CC1 | -21.1 | -21.5 |
| C=C(O)OCOC(O)=C(N)C1CC1 | CC(=O)OCOC(=O)C(N)C1CC1 | -50.0 | -50.6 |
| C=C(O)OCOC(=O)C(N)C1CC1 | CC(=O)OCOC(=O)C(N)C1CC1 | -28.1 | -28.8 |